## Bonds broken and formed, computed (gas phase, 298.15 K, bond dissociation enthalpies in kJ/mol, ±2 kJ/mol)

C=C(C)C(CN(C)C)N=O + chloromethane (CCl) → isobutene (C=C(C)C) + CN(C)CC(Cl)N=O: ΔH -0.5 kJ/mol
  broken: C-C in C=C(C)C(CN(C)C)N=O 286.2, C-Cl in chloromethane (CCl) 349.7
  formed: C-C in isobutene (C=C(C)C) 415.3, C-Cl in CN(C)CC(Cl)N=O 221.1

C=C(C)C(CP(C)C)N=O + chlorine (ClCl) → hydrogen chloride (Cl) + C=C(C)C(CP(C)CCl)N=O: ΔH -109.9 kJ/mol
  broken: H-C in C=C(C)C(CP(C)C)N=O 409.4, Cl-Cl in chlorine (ClCl) 242.0
  formed: H-Cl in hydrogen chloride (Cl) 431.1, C-Cl in C=C(C)C(CP(C)CCl)N=O 330.2